Computed positions (Å) and forces (eV/Å, ±0.009), distorted molecules. Atoms in the order of the SMILES, hydrogens last

C=CCOc1ccccc1:

Energy above the relaxed shape: 2.91 eV

Positions:
C1 3.48 0.89 0.65
C2 2.48 1.18 1.47
C3 1.05 0.84 1.24
O4 0.92 0.15 0.01
C5 -0.34 -0.24 -0.35
C6 -1.48 0.00 0.41
C7 -2.72 -0.45 -0.06
C8 -2.82 -1.13 -1.26
C9 -1.67 -1.35 -2.02
C10 -0.71 -0.86 -1.39
H11 4.50 1.17 0.89
H12 3.31 0.37 -0.28
H13 2.67 1.70 2.40
H14 0.45 1.76 1.22
H15 0.67 0.22 2.06
H16 -1.43 0.52 1.35
H17 -3.60 -0.27 0.54
H18 -3.78 -1.47 -1.62
H19 -1.73 -1.88 -2.96
H20 0.47 -1.08 -2.14

Forces:
C1 0.00 -0.03 -0.03
C2 0.00 0.00 0.00
C3 -0.15 -0.01 0.07
O4 -0.01 -0.51 -0.95
C5 -1.07 3.22 6.24
C6 -0.19 0.64 1.24
C7 -0.19 0.02 0.08
C8 -1.63 -0.36 -0.18
C9 -7.78 -2.18 -1.77
C10 13.67 -1.65 -7.01
H11 0.01 0.01 0.01
H12 0.00 0.00 0.00
H13 -0.02 -0.01 -0.02
H14 0.01 0.00 0.00
H15 0.02 0.02 -0.02
H16 -0.18 0.06 0.14
H17 0.04 -0.01 -0.04
H18 -0.15 0.04 0.11
H19 0.51 0.15 0.14
H20 -2.88 0.62 1.98

Bond to hydrogen, length, relaxed length, force on H away from its neighbour:
C1–H11 1.08 1.08 0.01
C1–H12 1.08 1.08 0.00
C2–H13 1.08 1.08 -0.03
C3–H14 1.10 1.10 -0.01
C3–H15 1.10 1.10 -0.03
C6–H16 1.08 1.08 0.14
C7–H17 1.08 1.08 -0.06
C8–H18 1.08 1.08 0.08
C9–H19 1.08 1.08 -0.22
C10–H20 1.42 1.09 -3.55

c1cc(C2CC2)oc1C1CCC1:

Energy above the relaxed shape: 0.38 eV

Positions:
C1 0.23 -1.60 1.25
C2 -0.96 -1.94 0.51
C3 -1.10 -0.99 -0.41
C4 -2.13 -0.75 -1.41
C5 -3.32 0.09 -1.09
C6 -3.48 -1.37 -1.30
O7 -0.05 -0.05 -0.36
C8 0.72 -0.49 0.71
C9 1.88 0.38 0.96
C10 2.88 0.70 -0.19
C11 3.08 2.10 0.41
C12 1.76 1.94 1.18
H13 0.65 -2.14 2.07
H14 -1.60 -2.81 0.68
H15 -1.77 -0.68 -2.46
H16 -3.39 0.46 -0.08
H17 -3.71 0.77 -1.90
H18 -3.93 -1.76 -2.17
H19 -3.69 -1.96 -0.37
H20 2.46 -0.06 1.80
H21 2.35 0.76 -1.12
H22 3.76 0.07 -0.36
H23 3.07 2.95 -0.24
H24 3.93 2.13 1.12
H25 0.89 2.25 0.64
H26 1.64 2.24 2.21

Forces:
C1 -0.51 -0.52 0.04
C2 0.39 -1.01 1.09
C3 0.11 1.40 -1.04
C4 0.61 0.04 -1.85
C5 -0.80 1.71 -1.07
C6 -0.07 -1.10 2.33
O7 -1.02 -1.81 0.93
C8 0.20 1.59 -1.08
C9 1.71 -0.04 0.88
C10 0.23 -0.29 -0.13
C11 -0.04 0.01 1.14
C12 -0.54 -1.48 0.27
H13 0.16 -0.17 0.31
H14 0.26 0.57 -0.20
H15 -0.19 0.03 1.06
H16 -0.07 0.00 -0.14
H17 0.57 -0.85 1.19
H18 -0.42 -0.23 -0.85
H19 0.26 0.58 -1.09
H20 -0.38 0.22 -0.34
H21 -0.39 0.12 -0.50
H22 -0.23 0.06 0.36
H23 0.47 0.35 -0.45
H24 -0.41 0.11 -0.56
H25 -0.18 0.48 -0.47
H26 0.28 0.23 0.17

Bond to hydrogen, length, relaxed length, force on H away from its neighbour:
C1–H13 1.07 1.07 0.39
C2–H14 1.09 1.08 -0.64
C4–H15 1.11 1.09 -1.06
C5–H16 1.08 1.08 -0.13
C5–H17 1.13 1.07 -1.57
C6–H18 1.05 1.08 0.97
C6–H19 1.12 1.09 -1.26
C9–H20 1.11 1.09 -0.54
C10–H21 1.07 1.09 0.63
C10–H22 1.10 1.08 -0.28
C11–H23 1.07 1.08 0.55
C11–H24 1.11 1.09 -0.67
C12–H25 1.07 1.09 0.52
C12–H26 1.08 1.08 0.19

COc1ccc(BCC#N)cc1:

Energy above the relaxed shape: 4.70 eV

Positions:
C1 -3.13 -1.00 2.25
O2 -2.92 -1.23 1.06
C3 -1.76 -0.72 0.32
C4 -1.52 -1.07 -1.03
C5 -0.34 -0.69 -1.58
C6 0.73 0.11 -0.90
B7 1.96 0.35 -1.71
C8 3.17 1.29 -1.33
C9 3.19 1.66 -0.03
N10 3.35 2.27 1.04
C11 0.41 0.43 0.44
C12 -0.78 -0.04 1.06
H13 -4.21 -1.47 2.56
H14 -3.03 0.00 2.53
H15 -2.24 -1.39 2.81
H16 -2.49 -1.72 -1.61
H17 -0.31 -1.05 -2.68
H18 1.92 0.25 -2.80
H19 3.05 2.15 -1.89
H20 3.93 0.74 -1.46
H21 1.14 0.80 0.99
H22 -0.88 0.16 2.04

Forces:
C1 -1.42 -1.01 9.32
O2 2.81 -1.10 -13.31
C3 -1.12 -0.95 2.39
C4 -4.80 -1.88 0.73
C5 1.51 0.31 -2.54
C6 -3.02 -2.17 -0.25
B7 -0.34 2.06 1.82
C8 -5.91 0.24 -0.27
C9 1.60 5.76 10.32
N10 -1.19 -3.81 -5.72
C11 -2.91 -3.02 -2.73
C12 0.84 0.28 -3.26
H13 2.80 1.18 -0.34
H14 -0.81 2.54 0.55
H15 -0.94 -0.67 0.92
H16 3.43 2.10 1.63
H17 0.81 1.00 1.85
H18 -0.09 -1.20 -2.95
H19 0.33 1.28 -1.56
H20 6.15 -3.49 -1.96
H21 2.82 2.08 2.63
H22 -0.55 0.46 2.73

Bond to hydrogen, length, relaxed length, force on H away from its neighbour:
C1–H13 1.22 1.09 -3.02
C1–H14 1.04 1.08 2.50
C1–H15 1.12 1.09 -0.05
C4–H16 1.30 1.08 -4.32
C5–H17 1.16 1.08 -2.05
B7–H18 1.10 1.20 3.05
C8–H19 1.03 1.09 1.87
C8–H20 0.95 1.10 7.23
C11–H21 0.99 1.07 4.34
C12–H22 1.01 1.08 2.81